**Enthalpies of homolysis, calculated (gas phase, 298.15 K, ±0.03 eV)**

**O=C(O)c1cccc(C(=O)OCCl)c1**

bond: radicals formed | enthalpy of homolysis (eV)
C-H: O=C(O)c1[c]c(C(=O)OCCl)ccc1 + [H] | 4.996
C-H: O=C(OCCl)c1[c]ccc(C(=O)O)c1 + [H] | 4.933
C-H: O=C(O)c1[c]ccc(C(=O)OCCl)c1 + [H] | 4.893
C-H: O=C(O)c1c[c]cc(C(=O)OCCl)c1 + [H] | 4.871
O-H: [O]C(=O)c1cccc(C(=O)OCCl)c1 + [H] | 4.726
C-O: O=[C]c1cccc(C(=O)OCCl)c1 + [OH] | 4.709
C-C: O=C(O)c1c[c]ccc1 + O=[C]OCCl | 4.636
C-C: O=[C]O + O=C(OCCl)c1c[c]ccc1 | 4.566
C-H: O=C(O)c1cccc(C(=O)O[CH]Cl)c1 + [H] | 4.205
C-O: O=[C]c1cccc(C(=O)O)c1 + [O]CCl | 4.147
C-O: [O]C(=O)c1cccc(C(=O)O)c1 + [CH2]Cl | 3.694
C-Cl: [CH2]OC(=O)c1cccc(C(=O)O)c1 + [Cl] | 3.499

**O=C(O)c1cccc(C(=O)OCF)c1**

C-H: O=C(OCF)c1[c]ccc(C(=O)O)c1 + [H] | 4.991
C-H: O=C(O)c1[c]c(C(=O)OCF)ccc1 + [H] | 4.987
C-F: [CH2]OC(=O)c1cccc(C(=O)O)c1 + [F] | 4.965
C-H: O=C(O)c1[c]ccc(C(=O)OCF)c1 + [H] | 4.951
C-H: O=C(O)c1c[c]cc(C(=O)OCF)c1 + [H] | 4.926
O-H: [O]C(=O)c1cccc(C(=O)OCF)c1 + [H] | 4.773
C-O: O=[C]c1cccc(C(=O)OCF)c1 + [OH] | 4.767
C-C: O=C(O)c1c[c]ccc1 + O=[C]OCF | 4.661
C-C: O=[C]O + O=C(OCF)c1c[c]ccc1 | 4.624
C-H: O=C(O)c1cccc(C(=O)O[CH]F)c1 + [H] | 4.397
C-O: O=[C]c1cccc(C(=O)O)c1 + [O]CF | 4.122
C-O: [O]C(=O)c1cccc(C(=O)O)c1 + [CH2]F | 4.083

**O=C(OCBr)c1cccc(Br)c1**

C-H: O=C(OCBr)c1[c]c(Br)ccc1 + [H] | 4.988
C-H: O=C(OCBr)c1[c]ccc(Br)c1 + [H] | 4.965
C-H: O=C(OCBr)c1cc[c]c(Br)c1 + [H] | 4.955
C-H: O=C(OCBr)c1c[c]cc(Br)c1 + [H] | 4.912
C-C: O=[C]OCBr + Brc1c[c]ccc1 | 4.687
C-H: O=C(O[CH]Br)c1cccc(Br)c1 + [H] | 4.302
C-O: O=[C]c1cccc(Br)c1 + [O]CBr | 4.199
C-O: [O]C(=O)c1cccc(Br)c1 + [CH2]Br | 3.774
C-Br: O=C(OCBr)c1c[c]ccc1 + [Br] | 3.542
C-Br: [CH2]OC(=O)c1cccc(Br)c1 + [Br] | 2.932